# Enthalpies of homolysis of COc1ccc(C=C=CCBr)cc1, computed (isolated molecules, 298.15 K, machine-learned potential, ±0.02 eV)

bond: radicals formed, enthalpy of homolysis (eV)
C-O: [CH3] (methyl radical) + [O]c1ccc(C=C=CCBr)cc1, 2.691
C-O: C[O] (methoxy radical) + BrCC=C=Cc1cc[c]cc1, 4.430
C-C: COc1cc[c]cc1 + [CH]=C=CCBr, 4.168
C-C: [CH]=C=Cc1ccc(OC)cc1 + [CH2]Br, 3.165
C-Br: [CH2]C=C=Cc1ccc(OC)cc1 + [Br] (bromine atom), 2.529
C-H: [CH2]Oc1ccc(C=C=CCBr)cc1 + [H] (hydrogen atom), 4.236
C-H: COc1[c]cc(C=C=CCBr)cc1 + [H] (hydrogen atom), 4.881
C-H: COc1c[c]c(C=C=CCBr)cc1 + [H] (hydrogen atom), 4.891
C-H: COc1ccc([C]=C=CCBr)cc1 + [H] (hydrogen atom), 3.679
C-H: COc1ccc(C=C=[C]CBr)cc1 + [H] (hydrogen atom), 3.616
C-H: COc1ccc(C=C=C[CH]Br)cc1 + [H] (hydrogen atom), 3.834